Geometry of C=C[C@H](N/C=C/NC(C)=O)c1ccc(Cl)cc1, C13H15ClN2O (calculated, gas phase, Å, at the energy minimum)

32
C=C[C@H](N/C=C/NC(C)=O)c1ccc(Cl)cc1
C -0.7031 -3.6483 -1.3555
C -1.1711 -2.4706 -1.7645
C -0.7438 -1.1279 -1.2366
N 0.4497 -1.2556 -0.4070
C 0.9806 -0.0499 0.0791
C 2.2706 0.2868 -0.0049
N 2.8064 1.4218 0.6169
C 4.1168 1.7784 0.4724
C 4.5400 3.0035 1.2428
O 4.8927 1.1415 -0.2156
C -1.8752 -0.5071 -0.4399
C -2.5591 0.6047 -0.9169
C -3.6124 1.1609 -0.1952
C -3.9683 0.5928 1.0175
Cl -5.2702 1.2780 1.9311
C -3.2955 -0.5180 1.5168
C -2.2539 -1.0640 0.7819
H -1.0773 -4.5669 -1.7823
H 0.0457 -3.7243 -0.5799
H -1.9415 -2.4311 -2.5255
H -0.5589 -0.4719 -2.0992
H 1.1550 -1.7986 -0.8880
H 0.2680 0.5804 0.5985
H 3.0077 -0.3023 -0.5304
H 2.2130 1.9859 1.1976
H 3.7046 3.5417 1.6857
H 5.0837 3.6641 0.5731
H 5.2217 2.6942 2.0327
H -2.2677 1.0486 -1.8601
H -4.1457 2.0245 -0.5640
H -3.5919 -0.9434 2.4641
H -1.7208 -1.9278 1.1552

Rotational constants (GHz): 0.548, 0.176, 0.141